Conformers (computed, gas phase, atoms numbered as in the SMILES, hydrogens last, ±0.004 eV)

O=C1OC[C@@H](Cc2ccccc2)[C@H]1Cl:

conformer  shape                                 relative energy (eV)
1          C4-C5-C6-C7 -177°; C5-C6-C7-C8 -104°  0.000
2          C4-C5-C6-C7 -60°; C5-C6-C7-C8 -77°    0.017
3          C4-C5-C6-C7 43°; C5-C6-C7-C8 85°      0.113

NN[C@@H]1S[C@@H]2C[C@@H]2[C@H]1[C@@H](O)C1CCCCC1:

conformer  shape                                                                                                                    relative energy (eV)
1          H17-N1-N2-C3 38°; N1-N2-C3-S4 -52°; C7-C8-C9-O10 51°; C8-C9-O10-H27 40°; C8-C9-C11-C12 172°; C9 on C11 equatorial        0.000
2          H17-N1-N2-C3 -161°; N1-N2-C3-S4 -60°; C7-C8-C9-O10 87°; C8-C9-O10-H27 -32°; C8-C9-C11-C12 -60°; C9 on C11 equatorial     0.088
3          H17-N1-N2-C3 -161°; N1-N2-C3-S4 -60°; C7-C8-C9-O10 86°; C8-C9-O10-H27 -32°; C8-C9-C11-C12 69°; C9 on C11 equatorial      0.093
4          H17-N1-N2-C3 -161°; N1-N2-C3-S4 -61°; C7-C8-C9-O10 -175°; C8-C9-O10-H27 -165°; C8-C9-C11-C12 -54°; C9 on C11 equatorial  0.101
5          H17-N1-N2-C3 86°; N1-N2-C3-S4 -164°; C7-C8-C9-O10 52°; C8-C9-O10-H27 41°; C8-C9-C11-C12 176°; C9 on C11 axial            0.125

F/C=C/C=C/C1CCC1:

conformer  shape                                relative energy (eV)
1          C2-C3-C4-C5 179°; C4-C5-C6-C7 129°   0.000
2          C2-C3-C4-C5 179°; C4-C5-C6-C7 -131°  0.047
3          C2-C3-C4-C5 -180°; C4-C5-C6-C7 50°   0.162
4          C2-C3-C4-C5 40°; C4-C5-C6-C7 -133°   0.164
5          C2-C3-C4-C5 40°; C4-C5-C6-C7 53°     0.208